Bond lengths and angles, calculated (isolated molecules, atoms numbered as in the SMILES, hydrogens last)

**Oc1nc(CN[C@H]2CN[C@@H]3NCCC[C@H]3C2)ns1**

| bond | length (Å) |
| --- | --- |
| O1-C2 | 1.331 |
| C2:N3 | 1.299 |
| N3:C4 | 1.375 |
| C4-C5 | 1.502 |
| C5-N6 | 1.456 |
| N6-C7 | 1.462 |
| C7-C8 | 1.522 |
| C8-N9 | 1.457 |
| N9-C10 | 1.449 |
| C10-N11 | 1.452 |
| N11-C12 | 1.461 |
| C12-C13 | 1.528 |
| C13-C14 | 1.526 |
| C14-C15 | 1.524 |
| C15-C16 | 1.523 |
| C4:N17 | 1.310 |
| N17:S18 | 1.663 |
| S18:C2 | 1.717 |
| C16-C7 | 1.523 |
| C15-C10 | 1.526 |

| angle | value (degrees) |
| --- | --- |
| O1-C2-N3 | 125.0 |
| O1-C2-S18 | 121.8 |
| N3-C2-S18 | 113.2 |
| C2-N3-C4 | 107.9 |
| N3-C4-C5 | 119.0 |
| N3-C4-N17 | 119.5 |
| C5-C4-N17 | 121.5 |
| C4-C5-N6 | 113.5 |
| C5-N6-C7 | 114.5 |
| N6-C7-C8 | 108.0 |
| N6-C7-C16 | 111.2 |
| C8-C7-C16 | 109.6 |
| C7-C8-N9 | 110.1 |
| C8-N9-C10 | 111.3 |

**Oc1nc(CS[C@H]2CO[C@H](F)C2)nnc1C(F)(F)F**

| bond | length (Å) |
| --- | --- |
| O1-C2 | 1.327 |
| C2:N3 | 1.308 |
| N3:C4 | 1.345 |
| C4-C5 | 1.491 |
| C5-S6 | 1.814 |
| S6-C7 | 1.802 |
| C7-C8 | 1.530 |
| C8-O9 | 1.438 |
| O9-C10 | 1.376 |
| C10-F11 | 1.391 |
| C10-C12 | 1.513 |
| C4:N13 | 1.328 |
| N13:N14 | 1.338 |
| N14:C15 | 1.312 |
| C15-C16 | 1.511 |
| C16-F17 | 1.320 |
| C16-F18 | 1.336 |
| C16-F19 | 1.336 |
| C15:C2 | 1.413 |
| C12-C7 | 1.528 |

| angle | value (degrees) |
| --- | --- |
| O1-C2-N3 | 119.8 |
| O1-C2-C15 | 119.7 |
| N3-C2-C15 | 120.4 |
| C2-N3-C4 | 115.6 |
| N3-C4-C5 | 117.6 |
| N3-C4-N13 | 126.0 |
| C5-C4-N13 | 116.4 |
| C4-C5-S6 | 111.1 |
| C5-S6-C7 | 100.6 |
| S6-C7-C8 | 115.1 |
| S6-C7-C12 | 110.2 |
| C8-C7-C12 | 102.3 |
| C7-C8-O9 | 106.0 |
| C8-O9-C10 | 110.0 |

**Oc1nc(CS[C@H]2CO[C@@H](F)C2)nnc1C(F)(F)F**

| bond | length (Å) |
| --- | --- |
| O1-C2 | 1.327 |
| C2:N3 | 1.308 |
| N3:C4 | 1.345 |
| C4-C5 | 1.491 |
| C5-S6 | 1.814 |
| S6-C7 | 1.805 |
| C7-C8 | 1.530 |
| C8-O9 | 1.429 |
| O9-C10 | 1.377 |
| C10-F11 | 1.390 |
| C10-C12 | 1.525 |
| C4:N13 | 1.329 |
| N13:N14 | 1.338 |
| N14:C15 | 1.312 |
| C15-C16 | 1.511 |
| C16-F17 | 1.321 |
| C16-F18 | 1.336 |
| C16-F19 | 1.336 |
| C15:C2 | 1.412 |
| C12-C7 | 1.541 |

| angle | value (degrees) |
| --- | --- |
| O1-C2-N3 | 119.9 |
| O1-C2-C15 | 119.7 |
| N3-C2-C15 | 120.4 |
| C2-N3-C4 | 115.6 |
| N3-C4-C5 | 117.6 |
| N3-C4-N13 | 125.9 |
| C5-C4-N13 | 116.5 |
| C4-C5-S6 | 111.0 |
| C5-S6-C7 | 100.5 |
| S6-C7-C8 | 114.6 |
| S6-C7-C12 | 109.7 |
| C8-C7-C12 | 103.3 |
| C7-C8-O9 | 104.2 |
| C8-O9-C10 | 106.8 |

**Oc1nc(/N=C/[C@H]2[C@@H]3CCC[C@H](COc4ccc[nH]4)[C@H]23)ns1**

| bond | length (Å) |
| --- | --- |
| O1-C2 | 1.331 |
| C2:N3 | 1.297 |
| N3:C4 | 1.373 |
| C4-N5 | 1.391 |
| N5=C6 | 1.279 |
| C6-C7 | 1.464 |
| C7-C8 | 1.519 |
| C8-C9 | 1.520 |
| C9-C10 | 1.526 |
| C10-C11 | 1.523 |
| C11-C12 | 1.527 |
| C12-C13 | 1.514 |
| C13-O14 | 1.422 |
| O14-C15 | 1.349 |
| C15:C16 | 1.372 |
| C16:C17 | 1.431 |
| C17:C18 | 1.367 |
| C18:N19 | 1.380 |
| C12-C20 | 1.511 |
| C4:N21 | 1.315 |
| N21:S22 | 1.658 |
| S22:C2 | 1.718 |
| C20-C7 | 1.523 |
| C20-C8 | 1.491 |
| N19:C15 | 1.361 |

| angle | value (degrees) |
| --- | --- |
| O1-C2-N3 | 124.8 |
| O1-C2-S22 | 121.7 |
| N3-C2-S22 | 113.5 |
| C2-N3-C4 | 107.5 |
| N3-C4-N5 | 117.9 |
| N3-C4-N21 | 119.8 |
| N5-C4-N21 | 122.2 |
| C4-N5-C6 | 116.9 |
| N5-C6-C7 | 121.3 |
| C6-C7-C8 | 119.2 |
| C6-C7-C20 | 117.9 |
| C8-C7-C20 | 58.7 |
| C7-C8-C9 | 119.1 |
| C7-C8-C20 | 60.8 |

**Oc1nc(/N=C/[C@H]2[C@@H]3CCC[C@@H](COc4ccc[nH]4)[C@H]23)ns1**

| bond | length (Å) |
| --- | --- |
| O1-C2 | 1.331 |
| C2:N3 | 1.297 |
| N3:C4 | 1.373 |
| C4-N5 | 1.393 |
| N5=C6 | 1.278 |
| C6-C7 | 1.457 |
| C7-C8 | 1.516 |
| C8-C9 | 1.510 |
| C9-C10 | 1.525 |
| C10-C11 | 1.523 |
| C11-C12 | 1.529 |
| C12-C13 | 1.514 |
| C13-O14 | 1.423 |
| O14-C15 | 1.350 |
| C15:C16 | 1.372 |
| C16:C17 | 1.431 |
| C17:C18 | 1.366 |
| C18:N19 | 1.380 |
| C12-C20 | 1.524 |
| C4:N21 | 1.315 |
| N21:S22 | 1.658 |
| S22:C2 | 1.718 |
| C20-C7 | 1.520 |
| C20-C8 | 1.495 |
| N19:C15 | 1.361 |

| angle | value (degrees) |
| --- | --- |
| O1-C2-N3 | 124.8 |
| O1-C2-S22 | 121.8 |
| N3-C2-S22 | 113.5 |
| C2-N3-C4 | 107.5 |
| N3-C4-N5 | 117.7 |
| N3-C4-N21 | 119.8 |
| N5-C4-N21 | 122.4 |
| C4-N5-C6 | 116.6 |
| N5-C6-C7 | 121.6 |
| C6-C7-C8 | 118.2 |
| C6-C7-C20 | 118.4 |
| C8-C7-C20 | 59.0 |
| C7-C8-C9 | 119.3 |
| C7-C8-C20 | 60.7 |

**Oc1nc(O)c(OC(F)(F)F)[nH]1**

| bond | length (Å) |
| --- | --- |
| O1-C2 | 1.337 |
| C2:N3 | 1.306 |
| N3:C4 | 1.376 |
| C4-O5 | 1.344 |
| C4:C6 | 1.355 |
| C6-O7 | 1.368 |
| O7-C8 | 1.359 |
| C8-F9 | 1.316 |
| C8-F10 | 1.336 |
| C8-F11 | 1.324 |
| C6:N12 | 1.398 |
| N12:C2 | 1.342 |

| angle | value (degrees) |
| --- | --- |
| O1-C2-N3 | 126.4 |
| O1-C2-N12 | 119.9 |
| N3-C2-N12 | 113.6 |
| C2-N3-C4 | 104.6 |
| N3-C4-O5 | 121.9 |
| N3-C4-C6 | 110.5 |
| O5-C4-C6 | 127.6 |
| C4-C6-O7 | 132.4 |
| C4-C6-N12 | 105.7 |
| O7-C6-N12 | 121.6 |
| C6-O7-C8 | 114.9 |
| O7-C8-F9 | 107.5 |
| O7-C8-F10 | 111.5 |
| O7-C8-F11 | 112.6 |